**Enthalpies of homolysis of Sc1cccnc1CCl (computed, gas phase, 298.15 K, machine-learned potential, ±0.5 kcal/mol)**

| bond | radicals formed | enthalpy of homolysis (kcal/mol) |
| --- | --- | --- |
| C-Cl | [CH2]c1ncccc1S + [Cl] | 72.8 |
| S-H | [S]c1cccnc1CCl + [H] | 82.4 |
| C-S | [SH] + ClCc1[c]cccn1 | 89.2 |
| C-H | Sc1cccnc1[CH]Cl + [H] | 89.5 |
| C-C | Sc1[c]nccc1 + [CH2]Cl | 97.5 |
| C-H | Sc1cc[c]nc1CCl + [H] | 108.2 |
| C-H | Sc1[c]ccnc1CCl + [H] | 113.1 |
| C-H | Sc1c[c]cnc1CCl + [H] | 113.5 |